Computed heats of reaction (gas phase, 298.15 K, ±5 kJ/mol)

reaction: type; heat of reaction (kJ/mol); ΔG (kJ/mol)
CC(COc1ncccc1B(O)O)N1CCc2c(S)ncc(Cl)c21 + Cl → CC(COc1ncccc1B(O)O)N1CCc2c1ccnc2S + ClCl: reverse of the chlorination of the aromatic ring; 126; 121
CC(C)N1CCc2c1ccnc2S + COc1ncccc1B(O)O → CC(COc1ncccc1B(O)O)N1CCc2c1ccnc2S + C: reverse of the exchange of groups with methane; -19; -2